Reaction enthalpies from bond strengths (computed, isolated molecules, 298.15 K, bond dissociation enthalpies in kcal/mol, ±0.6 kcal/mol)

C=CC(OCC=COC(C)=O)C(=C)C + F -> C=C(C)F + C=CCOCC=COC(C)=O
Broken: C-C in C=CC(OCC=COC(C)=O)C(=C)C 80.7, F-H in F 136.3
Formed: C-F in C=C(C)F 124.8, C-H in C=CCOCC=COC(C)=O 80.5
ΔH = 217.0 - 205.3 = 11.7 kcal/mol

O=C(NC([N+](=O)[O-])[N+](=O)[O-])c1ccccc1 + F -> O=C(NC(F)[N+](=O)[O-])c1ccccc1 + O=[NH+][O-]
Broken: C-N in O=C(NC([N+](=O)[O-])[N+](=O)[O-])c1ccccc1 38.5, F-H in F 136.3
Formed: C-F in O=C(NC(F)[N+](=O)[O-])c1ccccc1 99.3, N-H in O=[NH+][O-] 70.4
ΔH = 174.8 - 169.7 = 5.1 kcal/mol